Conformers, calculated (gas phase, atoms numbered as in the SMILES, hydrogens last, from a machine-learned potential, ±0.4 kJ/mol)

C/C(=C\c1cnnnc1)[C@H]1c2nc(O)[nH]c2CCCC[C@H]1OCO:

conformer: shape | relative energy (kJ/mol)
- 1: C2-C3-C4-C5 143°; C1-C2-C10-C11 15°; N12-C13-O14-H32 0°; C20-C21-O22-C23 -172°; C21-O22-C23-O24 -81°; hydrogen bond O24-H···N12 1.98 Å | 0.00
- 2: C2-C3-C4-C5 -144°; C1-C2-C10-C11 158°; N12-C13-O14-H32 2°; C20-C21-O22-C23 -137°; C21-O22-C23-O24 67° | 0.91
- 3: C2-C3-C4-C5 147°; C1-C2-C10-C11 -57°; N12-C13-O14-H32 -1°; C20-C21-O22-C23 -98°; C21-O22-C23-O24 67° | 6.34
- 4: C2-C3-C4-C5 -145°; C1-C2-C10-C11 178°; N12-C13-O14-H32 1°; C20-C21-O22-C23 -158°; C21-O22-C23-O24 172° | 13.40
- 5: C2-C3-C4-C5 -145°; C1-C2-C10-C11 51°; N12-C13-O14-H32 0°; C20-C21-O22-C23 -170°; C21-O22-C23-O24 155° | 13.51

C/C(=C\c1cnnnc1)[C@H]1c2nc(O)[nH]c2CCCC[C@@H]1OCO:

- 1: C2-C3-C4-C5 -39°; C1-C2-C10-C11 -72°; N12-C13-O14-H32 1°; C20-C21-O22-C23 75°; C21-O22-C23-O24 179° | 0.00
- 2: C2-C3-C4-C5 -146°; C1-C2-C10-C11 175°; N12-C13-O14-H32 3°; C20-C21-O22-C23 151°; C21-O22-C23-O24 62°; hydrogen bond O24-H···N12 2.18 Å | 1.37
- 3: C2-C3-C4-C5 147°; C1-C2-C10-C11 157°; N12-C13-O14-H32 0°; C20-C21-O22-C23 150°; C21-O22-C23-O24 -68° | 3.80
- 4: C2-C3-C4-C5 -149°; C1-C2-C10-C11 177°; N12-C13-O14-H32 1°; C20-C21-O22-C23 -34°; C21-O22-C23-O24 -53° | 8.34
- 5: C2-C3-C4-C5 133°; C1-C2-C10-C11 -174°; N12-C13-O14-H32 1°; C20-C21-O22-C23 167°; C21-O22-C23-O24 -160° | 10.71

C/C(=C/c1coc(C(=O)F)c1Cl)[C@H]1CCCC[C@H]1CS(N)(=O)=O:

- 1: C2-C3-C4-C5 -58°; O6-C7-C8-O9 -1°; C1-C2-C13-C14 -71°; C17-C18-C19-S20 -146°; C18-C19-S20-N21 -171°; C2 on C13 axial; C19 on C18 equatorial | 0.00
- 2: C2-C3-C4-C5 -65°; O6-C7-C8-O9 179°; C1-C2-C13-C14 -30°; C17-C18-C19-S20 -132°; C18-C19-S20-N21 52°; C2 on C13 equatorial; C19 on C18 axial | 3.58
- 3: C2-C3-C4-C5 -32°; O6-C7-C8-O9 0°; C1-C2-C13-C14 -87°; C17-C18-C19-S20 -93°; C18-C19-S20-N21 -66°; C2 on C13 axial; C19 on C18 equatorial | 6.33
- 4: C2-C3-C4-C5 74°; O6-C7-C8-O9 1°; C1-C2-C13-C14 160°; C17-C18-C19-S20 -96°; C18-C19-S20-N21 -180°; C2 on C13 equatorial; C19 on C18 axial | 9.29
- 5: C2-C3-C4-C5 -33°; O6-C7-C8-O9 -180°; C1-C2-C13-C14 -17°; C17-C18-C19-S20 -145°; C18-C19-S20-N21 153°; C2 on C13 equatorial; C19 on C18 axial | 9.61

C/C(=C\c1coc(C(=O)F)c1Cl)[C@H]1CCCC[C@H]1CS(N)(=O)=O:

- 1: C2-C3-C4-C5 -120°; O6-C7-C8-O9 180°; C1-C2-C13-C14 173°; C17-C18-C19-S20 -82°; C18-C19-S20-N21 -62°; C2 on C13 equatorial; C19 on C18 axial | 0.00
- 2: C2-C3-C4-C5 121°; O6-C7-C8-O9 -1°; C1-C2-C13-C14 45°; C17-C18-C19-S20 -88°; C18-C19-S20-N21 -179°; C2 on C13 equatorial; C19 on C18 axial | 8.46
- 3: C2-C3-C4-C5 124°; O6-C7-C8-O9 0°; C1-C2-C13-C14 -24°; C17-C18-C19-S20 -60°; C18-C19-S20-N21 -165°; C2 on C13 equatorial; C19 on C18 axial | 10.67
- 4: C2-C3-C4-C5 42°; O6-C7-C8-O9 0°; C1-C2-C13-C14 -48°; C17-C18-C19-S20 -149°; C18-C19-S20-N21 -178°; C2 on C13 axial; C19 on C18 equatorial | 12.72
- 5: C2-C3-C4-C5 24°; O6-C7-C8-O9 -180°; C1-C2-C13-C14 -34°; C17-C18-C19-S20 -63°; C18-C19-S20-N21 82°; C2 on C13 equatorial; C19 on C18 axial | 13.62

C/C(=C\c1coc(C(=O)F)c1Cl)[C@H]1CCCC[C@@H]1CS(N)(=O)=O:

- 1: C2-C3-C4-C5 -29°; O6-C7-C8-O9 180°; C1-C2-C13-C14 -69°; C17-C18-C19-S20 83°; C18-C19-S20-N21 67°; C2 on C13 equatorial; C19 on C18 equatorial | 0.00
- 2: C2-C3-C4-C5 19°; O6-C7-C8-O9 0°; C1-C2-C13-C14 81°; C17-C18-C19-S20 84°; C18-C19-S20-N21 65°; C2 on C13 equatorial; C19 on C18 equatorial | 2.13
- 3: C2-C3-C4-C5 43°; O6-C7-C8-O9 0°; C1-C2-C13-C14 108°; C17-C18-C19-S20 157°; C18-C19-S20-N21 -157°; C2 on C13 equatorial; C19 on C18 equatorial | 6.27
- 4: C2-C3-C4-C5 -124°; O6-C7-C8-O9 179°; C1-C2-C13-C14 -65°; C17-C18-C19-S20 69°; C18-C19-S20-N21 -81°; C2 on C13 equatorial; C19 on C18 equatorial | 7.30
- 5: C2-C3-C4-C5 -32°; O6-C7-C8-O9 1°; C1-C2-C13-C14 118°; C17-C18-C19-S20 65°; C18-C19-S20-N21 -82°; C2 on C13 equatorial; C19 on C18 equatorial | 11.74

C/C(=C/c1cocc1[N+](=O)[O-])c1ccc(NO)nn1:

- 1: C2-C3-C4-C5 -41°; C7-C8-N9-O10 -179°; C1-C2-C12-C13 124°; C14-C15-N16-O17 37°; C15-N16-O17-H29 -127° | 0.00
- 2: C2-C3-C4-C5 -41°; C7-C8-N9-O10 2°; C1-C2-C12-C13 123°; C14-C15-N16-O17 -36°; C15-N16-O17-H29 127° | 0.07
- 3: C2-C3-C4-C5 42°; C7-C8-N9-O10 -1°; C1-C2-C12-C13 -127°; C14-C15-N16-O17 171°; C15-N16-O17-H29 5°; hydrogen bond O17-H···N18 1.90 Å | 5.27
- 4: C2-C3-C4-C5 138°; C7-C8-N9-O10 163°; C1-C2-C12-C13 -33°; C14-C15-N16-O17 34°; C15-N16-O17-H29 -126° | 6.83
- 5: C2-C3-C4-C5 -43°; C7-C8-N9-O10 -177°; C1-C2-C12-C13 -52°; C14-C15-N16-O17 35°; C15-N16-O17-H29 -128° | 9.68